**Computed conformers (gas phase, atoms numbered as in the SMILES, hydrogens last, ±0.4 kJ/mol)**

CO[C@@H](O)C[C@@H]1CC[C@H](N(C)C)C1:

| conformer | shape | relative energy (kJ/mol) |
| --- | --- | --- |
| 1 | C1-O2-C3-O4 66°; O2-C3-O4-H18 68°; O2-C3-C5-C6 59°; C3-C5-C6-C7 178°; C8-C9-N10-C11 -176° | 0.0 |
| 2 | C1-O2-C3-O4 65°; O2-C3-O4-H18 65°; O2-C3-C5-C6 176°; C3-C5-C6-C7 -64°; C8-C9-N10-C11 -175° | 1.0 |
| 3 | C1-O2-C3-O4 64°; O2-C3-O4-H18 66°; O2-C3-C5-C6 171°; C3-C5-C6-C7 -171°; C8-C9-N10-C11 63° | 3.8 |
| 4 | C1-O2-C3-O4 66°; O2-C3-O4-H18 67°; O2-C3-C5-C6 64°; C3-C5-C6-C7 -75°; C8-C9-N10-C11 61° | 3.8 |
| 5 | C1-O2-C3-O4 -64°; O2-C3-O4-H18 -60°; O2-C3-C5-C6 54°; C3-C5-C6-C7 180°; C8-C9-N10-C11 -175° | 5.8 |

CO[C@@H](O)C[C@H]1CC[C@@H](N(C)C)C1:

| conformer | shape | relative energy (kJ/mol) |
| --- | --- | --- |
| 1 | C1-O2-C3-O4 66°; O2-C3-O4-H18 67°; O2-C3-C5-C6 59°; C3-C5-C6-C7 61°; C8-C9-N10-C11 -64° | 0.0 |
| 2 | C1-O2-C3-O4 66°; O2-C3-O4-H18 65°; O2-C3-C5-C6 70°; C3-C5-C6-C7 172°; C8-C9-N10-C11 175° | 3.8 |
| 3 | C1-O2-C3-O4 66°; O2-C3-O4-H18 67°; O2-C3-C5-C6 177°; C3-C5-C6-C7 75°; C8-C9-N10-C11 175° | 4.5 |
| 4 | C1-O2-C3-O4 64°; O2-C3-O4-H18 71°; O2-C3-C5-C6 -49°; C3-C5-C6-C7 178°; C8-C9-N10-C11 175° | 5.6 |
| 5 | C1-O2-C3-O4 65°; O2-C3-O4-H18 67°; O2-C3-C5-C6 -63°; C3-C5-C6-C7 72°; C8-C9-N10-C11 177° | 6.3 |